Computed deprotonation enthalpies of C=CCS(=O)(=O)NCC(F)(F)F (gas phase, 298.15 K, ±2 kJ/mol):

| ion formed | atom | deprotonation enthalpy (kJ/mol) |
| --- | --- | --- |
| C=CCS(=O)(=O)[N-]CC(F)(F)F | N | 1406.0 |
| C=C[CH-]S(=O)(=O)NCC(F)(F)F | C | 1454.8 |